Calculated reaction thermochemistry (isolated molecules, 298.15 K, machine-learned potential, ±0.03 eV)

reaction                                                                             type                                             reaction enthalpy (eV)  Gibbs energy of reaction (eV)
CCc1cccc(N(C)C)n1 + chlorine (ClCl) = CCc1cccc(N(C)CCl)n1 + hydrogen chloride (Cl)   chlorination of a saturated carbon               -1.454                  -1.399
CCc1cccc(N)n1 + nitric acid (O[N+](=O)[O-]) = CCc1nc(N)ccc1[N+](=O)[O-] + water (O)  nitration of the aromatic ring with nitric acid  -1.244                  -1.168